Bond dissociation enthalpies (computed, isolated molecules, 298.15 K, from a machine-learned potential, ±1.9 kJ/mol):

C=CN1CCC(N)C1N

| bond | radicals formed | bond dissociation enthalpy (kJ/mol) |
| --- | --- | --- |
| C-N | C=CN1[CH]C(N)CC1 + [NH2] (amino radical) | 338 |
| C-N | C=CN1CC[CH]C1N + [NH2] (amino radical) | 362 |
| C-H | C=CN1CCC(N)[C]1N + [H] (hydrogen atom) | 375 |
| C-H | C=CN1[CH]CC(N)C1N + [H] (hydrogen atom) | 377 |
| C-H | C=CN1CC[C](N)C1N + [H] (hydrogen atom) | 380 |
| C-N | [CH]=C (vinyl radical) + NC1CC[N]C1N | 402 |
| C-H | C=CN1C[CH]C(N)C1N + [H] (hydrogen atom) | 417 |
| N-H | C=CN1CCC([NH])C1N + [H] (hydrogen atom) | 421 |
| N-H | C=CN1CCC(N)C1[NH] + [H] (hydrogen atom) | 425 |
| C-H | C=[C]N1CCC(N)C1N + [H] (hydrogen atom) | 444 |
| C-H | [CH]=CN1CCC(N)C1N + [H] (hydrogen atom) | 471 |

CN(C)CN=CCCN

| bond | radicals formed | bond dissociation enthalpy (kJ/mol) |
| --- | --- | --- |
| C-N | [CH2]N(C)C + [N]=CCCN | 286 |
| C-N | C[N]C + [CH2]N=CCCN | 291 |
| C-C | [CH2]C=NCN(C)C + [CH2]N | 301 |
| C-H | CN(C)[CH]N=CCCN + [H] (hydrogen atom) | 325 |
| C-N | [CH3] (methyl radical) + C[N]CN=CCCN | 333 |
| C-N | [CH2]CC=NCN(C)C + [NH2] (amino radical) | 360 |
| C-H | CN(C)CN=C[CH]CN + [H] (hydrogen atom) | 373 |
| C-C | [CH]=NCN(C)C + [CH2]CN | 378 |
| C-H | CN(C)CN=CC[CH]N + [H] (hydrogen atom) | 385 |
| C-H | [CH2]N(C)CN=CCCN + [H] (hydrogen atom) | 391 |
| C-H | CN(C)CN=[C]CCN + [H] (hydrogen atom) | 400 |
| N-H | CN(C)CN=CCC[NH] + [H] (hydrogen atom) | 420 |

CSC(C)CCl

| bond | radicals formed | bond dissociation enthalpy (kJ/mol) |
| --- | --- | --- |
| C-S | C[S] + C[CH]CCl | 296 |
| C-S | [CH3] (methyl radical) + CC([S])CCl | 311 |
| C-C | CS[CH]CCl + [CH3] (methyl radical) | 342 |
| C-C | C[CH]SC + [CH2]Cl | 342 |
| C-Cl | [CH2]C(C)SC + [Cl] (chlorine atom) | 353 |
| C-H | CS[C](C)CCl + [H] (hydrogen atom) | 381 |
| C-H | [CH2]SC(C)CCl + [H] (hydrogen atom) | 391 |
| C-H | CSC(C)[CH]Cl + [H] (hydrogen atom) | 409 |
| C-H | [CH2]C(CCl)SC + [H] (hydrogen atom) | 426 |

NC1=CC1CCl

| bond | radicals formed | bond dissociation enthalpy (kJ/mol) |
| --- | --- | --- |
| C-Cl | [CH2]C1C=C1N + [Cl] (chlorine atom) | 347 |
| C-C | NC1=C[CH]1 + [CH2]Cl | 361 |
| N-H | [NH]C1=CC1CCl + [H] (hydrogen atom) | 378 |
| C-H | NC1=C[C]1CCl + [H] (hydrogen atom) | 390 |
| C-H | NC1=CC1[CH]Cl + [H] (hydrogen atom) | 400 |
| C-N | [NH2] (amino radical) + ClCC1[C]=C1 | 434 |
| C-H | NC1=[C]C1CCl + [H] (hydrogen atom) | 465 |

CC(=O)CC1CN=NN1

| bond | radicals formed | bond dissociation enthalpy (kJ/mol) |
| --- | --- | --- |
| C-C | [CH2]C(C)=O + [CH]1CN=NN1 | 323 |
| C-H | CC(=O)CC1[CH]N=NN1 + [H] (hydrogen atom) | 346 |
| C-C | C[C]=O (acetyl radical) + [CH2]C1CN=NN1 | 355 |
| C-C | [CH3] (methyl radical) + O=[C]CC1CN=NN1 | 359 |
| C-H | CC(=O)C[C]1CN=NN1 + [H] (hydrogen atom) | 377 |
| N-H | CC(=O)CC1CN=N[N]1 + [H] (hydrogen atom) | 391 |
| C-H | CC(=O)[CH]C1CN=NN1 + [H] (hydrogen atom) | 393 |
| C-H | [CH2]C(=O)CC1CN=NN1 + [H] (hydrogen atom) | 403 |

O=CC#CCF

| bond | radicals formed | bond dissociation enthalpy (kJ/mol) |
| --- | --- | --- |
| C-H | O=CC#C[CH]F + [H] (hydrogen atom) | 363 |
| C-H | O=[C]C#CCF + [H] (hydrogen atom) | 367 |
| C-F | [CH2]C#CC=O + [F] (fluorine atom) | 399 |
| C-C | [CH]=O (formyl radical) + [C]#CCF | 481 |
| C-C | [C]#CC=O + [CH2]F | 514 |

CSCC#CCBr

| bond | radicals formed | bond dissociation enthalpy (kJ/mol) |
| --- | --- | --- |
| C-Br | [CH2]C#CCSC + [Br] (bromine atom) | 238 |
| C-S | C[S] + [CH2]C#CCBr | 254 |
| C-S | [CH3] (methyl radical) + [S]CC#CCBr | 316 |
| C-H | CS[CH]C#CCBr + [H] (hydrogen atom) | 340 |
| C-H | CSCC#C[CH]Br + [H] (hydrogen atom) | 368 |
| C-H | [CH2]SCC#CCBr + [H] (hydrogen atom) | 397 |
| C-C | [CH2]SC + [C]#CCBr | 491 |
| C-C | [C]#CCSC + [CH2]Br | 511 |

C=C(COC)C1CO1

| bond | radicals formed | bond dissociation enthalpy (kJ/mol) |
| --- | --- | --- |
| C-O | [CH2]C(=C)C1CO1 + C[O] (methoxy radical) | 299 |
| C-H | C=C([CH]OC)C1CO1 + [H] (hydrogen atom) | 342 |
| C-O | C=C(C[O])C1CO1 + [CH3] (methyl radical) | 353 |
| C-H | C=C(COC)[C]1CO1 + [H] (hydrogen atom) | 396 |
| C-C | C=[C]C1CO1 + [CH2]OC | 403 |
| C-H | [CH2]OCC(=C)C1CO1 + [H] (hydrogen atom) | 403 |
| C-H | C=C(COC)C1[CH]O1 + [H] (hydrogen atom) | 435 |
| C-C | C=[C]COC + [CH]1CO1 | 446 |
| C-H | [CH]=C(COC)C1CO1 + [H] (hydrogen atom) | 475 |